Electron affinities of radicals, computed (isolated molecules, 298.15 K, from a machine-learned potential, ±2 kJ/mol)

radical	anion	electron affinity (kJ/mol)
C=C(C)N[C](C(=O)O)C(C)(C)C	C=C(C)N[C-](C(=O)O)C(C)(C)C	160